## Electron affinities of radicals (computed, gas phase, 298.15 K, ±2 kJ/mol)

radical,anion,electron affinity (kJ/mol)
[CH2]C(=O)N1CCC([N+](=O)[O-])CC1,[CH2-]C(=O)N1CCC([N+](=O)[O-])CC1,194.4